Reaction enthalpies from bond strengths, calculated (isolated molecules, 298.15 K, bond dissociation enthalpies in kJ/mol, ±2 kJ/mol):

CSCCCCC(N)=O + [H][H] → CS + CCCCC(N)=O; broken S-C in CSCCCCC(N)=O 305.9, H-H in [H][H] 435.4; formed S-H in CS 360.3, C-H in CCCCC(N)=O 424.7; ΔH 741.3 - 785.0 = -43.7 kJ/mol

CSCCCCNC(C)=O + N → CC(=O)NN + CCCCSC; broken N-C in CSCCCCNC(C)=O 403.9, N-H in N 448.6; formed N-N in CC(=O)NN 321.1, C-H in CCCCSC 424.3; ΔH 852.5 - 745.4 = 107.1 kJ/mol

CSCCCCSC + F → CSCCF + CCSC; broken C-C in CSCCCCSC 369.3, F-H in F 570.3; formed C-F in CSCCF 466.9, C-H in CCSC 420.2; ΔH 939.6 - 887.1 = 52.5 kJ/mol

ClCCCCCc1ccccc1 + C → CC(CCCCCl)c1ccccc1 + [H][H]; broken C-H in ClCCCCCc1ccccc1 368.9, C-H in C 438.0; formed C-C in CC(CCCCCl)c1ccccc1 325.0, H-H in [H][H] 435.4; ΔH 806.9 - 760.4 = 46.5 kJ/mol

FC(F)(F)CCCCCc1ccccc1 + OO → OC(CCc1ccccc1)CCC(F)(F)F + O; broken C-H in FC(F)(F)CCCCCc1ccccc1 415.6, O-O in OO 209.5; formed C-O in OC(CCc1ccccc1)CCC(F)(F)F 400.4, H-O in O 496.4; ΔH 625.1 - 896.8 = -271.7 kJ/mol